# Conformers, calculated (gas phase, atoms numbered as in the SMILES, hydrogens last, ±0.4 kJ/mol)

## C[C@H]1CC[C@H](NC(=O)c2scc3cnncc23)[C@@H]2CNCS[C@@H]21

conformer,shape,ΔE (kJ/mol)
1,C4-C5-N6-C7 160°; C5-N6-C7-O8 -2°; N6-C7-C9-S10 -158°; C1 on C2 equatorial; N6 on C5 equatorial; C19 on C18 axial; S22 on C23 equatorial; C5 on C18 equatorial; C2 on C23 axial,0.0
2,C4-C5-N6-C7 77°; C5-N6-C7-O8 -1°; N6-C7-C9-S10 10°,20.6
3,C4-C5-N6-C7 77°; C5-N6-C7-O8 1°; N6-C7-C9-S10 17°,20.7
4,C4-C5-N6-C7 157°; C5-N6-C7-O8 1°; N6-C7-C9-S10 155°,26.8
5,C4-C5-N6-C7 77°; C5-N6-C7-O8 0°; N6-C7-C9-S10 13°,28.0

## C[C@H]1CC[C@H](NC[C@@H]2CC[C@H]3CNC[C@H]3C2)CS1

conformer,shape,ΔE (kJ/mol)
1,C4-C5-N6-C7 -179°; C5-N6-C7-C8 -64°; N6-C7-C8-C9 -55°; C1 on C2 equatorial; N6 on C5 equatorial; C7 on C8 equatorial; C12 on C11 equatorial; C14 on C15 axial,0.0
2,C4-C5-N6-C7 70°; C5-N6-C7-C8 172°; N6-C7-C8-C9 -173°; C1 on C2 equatorial; N6 on C5 equatorial; C7 on C8 equatorial; C12 on C11 equatorial; C14 on C15 axial,2.0
3,C4-C5-N6-C7 164°; C5-N6-C7-C8 -179°; N6-C7-C8-C9 -67°; C1 on C2 axial; N6 on C5 axial; C7 on C8 equatorial; C12 on C11 equatorial; C14 on C15 axial,3.8
4,C4-C5-N6-C7 159°; C5-N6-C7-C8 -99°; N6-C7-C8-C9 -174°; C1 on C2 equatorial; N6 on C5 equatorial; C7 on C8 equatorial; C12 on C11 equatorial; C14 on C15 axial,5.7
5,C4-C5-N6-C7 78°; C5-N6-C7-C8 107°; N6-C7-C8-C9 65°; C1 on C2 equatorial; N6 on C5 equatorial; C7 on C8 equatorial; C12 on C11 equatorial; C14 on C15 axial,6.9

## C[C@H]1CC[C@@H](NC[C@H]2CC[C@H]3CNC[C@@H]3C2)CS1

conformer,shape,ΔE (kJ/mol)
1,C4-C5-N6-C7 -51°; C5-N6-C7-C8 -67°; N6-C7-C8-C9 -177°,0.0
2,C4-C5-N6-C7 -58°; C5-N6-C7-C8 -176°; N6-C7-C8-C9 63°,4.3
3,C4-C5-N6-C7 -168°; C5-N6-C7-C8 50°; N6-C7-C8-C9 54°,5.3
4,C4-C5-N6-C7 -60°; C5-N6-C7-C8 -175°; N6-C7-C8-C9 64°,6.1
5,C4-C5-N6-C7 -56°; C5-N6-C7-C8 -66°; N6-C7-C8-C9 -176°,7.4

## C[C@H]1CC[C@H](NCCO)[C@H]2CCO[C@H]21

conformer,shape,ΔE (kJ/mol)
1,C4-C5-N6-C7 78°; C5-N6-C7-C8 87°; N6-C7-C8-O9 54°; C7-C8-O9-H29 -37°; C1 on C2 equatorial; N6 on C5 equatorial; C11 on C10 equatorial; O13 on C14 axial; hydrogen bond O9-H···N6 2.18 Å,0.0
2,C4-C5-N6-C7 107°; C5-N6-C7-C8 -76°; N6-C7-C8-O9 -54°; C7-C8-O9-H29 35°; C1 on C2 equatorial; N6 on C5 equatorial; C11 on C10 equatorial; O13 on C14 axial; hydrogen bond O9-H···N6 2.21 Å,5.5
3,C4-C5-N6-C7 70°; C5-N6-C7-C8 -106°; N6-C7-C8-O9 -52°; C7-C8-O9-H29 45°; C1 on C2 equatorial; N6 on C5 equatorial; C11 on C10 equatorial; O13 on C14 axial; hydrogen bond O9-H···N6 2.23 Å,6.0
4,C4-C5-N6-C7 -75°; C5-N6-C7-C8 162°; N6-C7-C8-O9 -57°; C7-C8-O9-H29 41°; C1 on C2 equatorial; N6 on C5 equatorial; C11 on C10 equatorial; O13 on C14 axial; hydrogen bond O9-H···N6 2.23 Å,7.0
5,C4-C5-N6-C7 -36°; C5-N6-C7-C8 -79°; N6-C7-C8-O9 -48°; C7-C8-O9-H29 30°; C1 on C2 equatorial; N6 on C5 equatorial; C11 on C10 equatorial; O13 on C14 axial; hydrogen bond O9-H···N6 2.16 Å,11.0

## C[C@H]1CC[C@H](NCCO)[C@H]2CCO[C@@H]21

conformer,shape,ΔE (kJ/mol)
1,C4-C5-N6-C7 62°; C5-N6-C7-C8 164°; N6-C7-C8-O9 -56°; C7-C8-O9-H29 40°; C1 on C2 equatorial; N6 on C5 equatorial; C11 on C10 equatorial; O13 on C14 equatorial; hydrogen bond O9-H···N6 2.21 Å,0.0
2,C4-C5-N6-C7 155°; C5-N6-C7-C8 -173°; N6-C7-C8-O9 63°; C7-C8-O9-H29 -170°; C1 on C2 equatorial; N6 on C5 equatorial; C11 on C10 equatorial; O13 on C14 equatorial,7.1
3,C4-C5-N6-C7 61°; C5-N6-C7-C8 170°; N6-C7-C8-O9 177°; C7-C8-O9-H29 179°; C1 on C2 equatorial; N6 on C5 equatorial; C11 on C10 equatorial; O13 on C14 equatorial,13.8
4,C4-C5-N6-C7 63°; C5-N6-C7-C8 172°; N6-C7-C8-O9 177°; C7-C8-O9-H29 69°; C1 on C2 equatorial; N6 on C5 equatorial; C11 on C10 equatorial; O13 on C14 equatorial,14.2
5,C4-C5-N6-C7 153°; C5-N6-C7-C8 177°; N6-C7-C8-O9 180°; C7-C8-O9-H29 -65°; C1 on C2 equatorial; N6 on C5 equatorial; C11 on C10 equatorial; O13 on C14 equatorial,15.2

## C[C@H]1CC[C@H](NCCO)[C@@H]2CCO[C@@H]21

conformer,shape,ΔE (kJ/mol)
1,C4-C5-N6-C7 167°; C5-N6-C7-C8 169°; N6-C7-C8-O9 -57°; C7-C8-O9-H29 41°; C1 on C2 equatorial; N6 on C5 equatorial; C11 on C10 axial; O13 on C14 equatorial; hydrogen bond O9-H···N6 2.24 Å,0.0
2,C4-C5-N6-C7 68°; C5-N6-C7-C8 -104°; N6-C7-C8-O9 -51°; C7-C8-O9-H29 43°; C1 on C2 equatorial; N6 on C5 equatorial; C11 on C10 axial; O13 on C14 equatorial; hydrogen bond O9-H···N6 2.21 Å,5.6
3,C4-C5-N6-C7 175°; C5-N6-C7-C8 177°; N6-C7-C8-O9 -62°; C7-C8-O9-H29 -71°; C1 on C2 equatorial; N6 on C5 equatorial; C11 on C10 axial; O13 on C14 equatorial,9.2
4,C4-C5-N6-C7 78°; C5-N6-C7-C8 -173°; N6-C7-C8-O9 -57°; C7-C8-O9-H29 84°; C1 on C2 equatorial; N6 on C5 equatorial; C11 on C10 axial; O13 on C14 equatorial,10.6